# Computed heats of reaction (isolated molecules, 298.15 K, ±0.03 eV)

reaction: type, reaction enthalpy (eV)
c1cnc2c(c1)CCOCCC2 + O[N+](=O)[O-] = O=[N+]([O-])c1ccnc2c1CCOCCC2 + O: nitration of the aromatic ring with nitric acid, -1.148
c1cnc2c(c1)NC2 + ClCl = ClC1Nc2cccnc21 + Cl: chlorination of a saturated carbon, -1.265